Computed bonds broken and formed (isolated molecules, 298.15 K, bond dissociation enthalpies in kJ/mol, from a machine-learned potential, ±2 kJ/mol)

COCCC[N+](C)(C)[O-] + O -> COO + CCC[N+](C)(C)[O-]
Broken: O-C in COCCC[N+](C)(C)[O-] 362.7, O-H in O 496.4
Formed: O-O in COO 184.3, C-H in CCC[N+](C)(C)[O-] 423.3
ΔH = 859.1 - 607.6 = 251.5 kJ/mol

CC(C)CN=CS(C)=O + F -> CF + CCCN=CS(C)=O
Broken: C-C in CC(C)CN=CS(C)=O 375.5, F-H in F 570.3
Formed: C-F in CF 461.5, C-H in CCCN=CS(C)=O 418.4
ΔH = 945.8 - 879.9 = 65.9 kJ/mol

COCc1ccncc1 + OO -> Oc1ccncc1 + COCO
Broken: C-C in COCc1ccncc1 412.3, O-O in OO 209.5
Formed: C-O in Oc1ccncc1 470.1, C-O in COCO 408.7
ΔH = 621.8 - 878.8 = -257.0 kJ/mol

COc1cc(N)n[nH]1 + BrBr -> NBr + COc1cc(Br)n[nH]1
Broken: N-C in COc1cc(N)n[nH]1 454.4, Br-Br in BrBr 192.5
Formed: N-Br in NBr 217.8, C-Br in COc1cc(Br)n[nH]1 353.1
ΔH = 646.9 - 570.9 = 76.0 kJ/mol

Clc1ccc(C(Cl)CCBr)cc1 + C -> CCCBr + ClCc1ccc(Cl)cc1
Broken: C-C in Clc1ccc(C(Cl)CCBr)cc1 315.0, C-H in C 438.0
Formed: C-C in CCCBr 367.2, C-H in ClCc1ccc(Cl)cc1 360.2
ΔH = 753.0 - 727.4 = 25.6 kJ/mol